## Enthalpies of isomers, calculated (gas phase, 298.15 K)

### C6H10N2O (±0.19 kcal/mol)

| isomer | enthalpy above the lowest of these (kcal/mol) |
| --- | --- |
| C/N=C(\CCC#N)OC | 0.0 |
| C/N=C(/CCC#N)OC | 2.4 |

### C7H13NO (±0.19 kcal/mol)

| isomer | enthalpy above the lowest of these (kcal/mol) |
| --- | --- |
| CO/N=C/C1CCCC1 | 0.0 |
| CO/N=C\C1CCCC1 | 0.9 |

### C6H5NO4 (±0.5 kcal/mol)

| isomer | enthalpy above the lowest of these (kcal/mol) |
| --- | --- |
| NC(=O)c1cocc1C(=O)O | 0.0 |
| N#CCC(=O)OC(=O)CC=O | 23.7 |
| COC(=O)c1coc(C=O)n1 | 31.9 |
| COC(=O)c1cc(C=O)no1 | 56.0 |
| CC(=O)c1cocc1[N+](=O)[O-] | 99.2 |
| O=[N+]([O-])c1ccc([C@H]2CO2)o1 | 126.4 |

### C9H9FN2O (±0.2 kcal/mol)

| isomer | enthalpy above the lowest of these (kcal/mol) |
| --- | --- |
| NC(=O)C/N=C/c1ccc(F)cc1 | 0.0 |
| NC(=O)C/N=C\c1ccc(F)cc1 | 4.9 |

### C17H22N4 (±0.3 kcal/mol)

| isomer | enthalpy above the lowest of these (kcal/mol) |
| --- | --- |
| c1cnc2nnc(NC[C@]34CCCC[C@H]3CCC4)cc2c1 | 0.0 |
| c1cnc2nnc(NC[C@]34CCCC[C@@H]3CCC4)cc2c1 | 2.0 |

### C18H24 (±0.8 kcal/mol)

| isomer | enthalpy above the lowest of these (kcal/mol) |
| --- | --- |
| C#C[C@H]1C[C@H](C(C)C)CC[C@H]1Cc1ccccc1 | 0.0 |
| C=C[C@@H](C[C@@H](C=C)C1CCC1)c1ccc(C)cc1 | 13.4 |
| C=C[C@H](Cc1ccccc1)C[C@H](C=C)C1CCC1 | 16.4 |

### C6H12N2O (±0.19 kcal/mol)

| isomer | enthalpy above the lowest of these (kcal/mol) |
| --- | --- |
| O/N=C/[C@H]1CCCNC1 | 0.0 |
| O/N=C\[C@H]1CCCNC1 | 0.5 |

### C11H10Cl2 (±0.2 kcal/mol)

| isomer | enthalpy above the lowest of these (kcal/mol) |
| --- | --- |
| Cl/C=C\[C@H]1C[C@@H]1c1ccc(Cl)cc1 | 0.0 |
| Cl/C=C\[C@H]1C[C@H]1c1ccc(Cl)cc1 | 0.6 |
| Cl/C=C/[C@H]1C[C@H]1c1ccc(Cl)cc1 | 1.5 |
| Cl/C=C/[C@H]1C[C@@H]1c1ccc(Cl)cc1 | 2.6 |